Calculated electron affinities of radicals (gas phase, 298.15 K, machine-learned potential, ±1.9 kJ/mol)

{"radical": "CC(=O)O[CH]S(C)=O", "anion": "CC(=O)O[CH-]S(C)=O", "electron_affinity_kj_per_mol": 183.9}
{"radical": "[CH2]S(=O)COC(C)=O", "anion": "[CH2-]S(=O)COC(C)=O", "electron_affinity_kj_per_mol": 201.6}
{"radical": "[CH2]C(=O)OCS(C)=O", "anion": "[CH2-]C(=O)OCS(C)=O", "electron_affinity_kj_per_mol": 236.5}